Interaction energies, computed (gas phase, molecules kept rigid in the shapes that they have in contact, zero with the same shapes far apart, machine-learned potential, ±0.4 kJ/mol)

CC=C=O and C (methane), C···C:

distance (Å)	interaction energy (kJ/mol)
3.17	-1.7
3.37	-4.8
3.57	-5.4
3.77	-5.1
3.97	-4.4
4.27	-3.2
4.57	-2.3
5.07	-1.3
5.57	-0.7
6.57	-0.3
7.57	-0.1
9.57	0.0

N/C=C/F and CO (methanol), H···O:

distance (Å)	interaction energy (kJ/mol)
1.70	-10.3
1.90	-20.6
2.10	-22.9
2.30	-21.7
2.50	-19.2
2.80	-15.1
3.10	-11.6
3.60	-7.5
4.10	-4.9
5.10	-2.3
6.10	-1.2
8.10	-0.5

O=C(F)CCF and N (ammonia), C···N:

distance (Å)	interaction energy (kJ/mol)
2.53	-12.4
2.73	-20.1
2.93	-21.9
3.13	-20.8
3.33	-18.6
3.63	-14.8
3.93	-11.5
4.43	-7.5
4.93	-4.9
5.93	-2.3
6.93	-1.2
8.93	-0.4

CC1=NCCO1 and c1ccccc1 (benzene), N···C:

distance (Å)	interaction energy (kJ/mol)
3.04	-6.2
3.24	-14.4
3.44	-16.2
3.64	-15.2
3.84	-13.2
4.14	-9.9
4.44	-7.2
4.94	-4.2
5.44	-2.5
6.44	-1.0
7.44	-0.5
9.44	-0.1

C=C(C)C#CC and COC=O (methyl formate), C···C:

distance (Å)	interaction energy (kJ/mol)
3.06	-6.5
3.26	-14.5
3.46	-16.3
3.66	-15.4
3.86	-13.4
4.16	-10.3
4.46	-7.7
4.96	-4.8
5.46	-3.0
6.46	-1.4
7.46	-0.8
9.46	-0.3

c1ccccc1 (benzene) and CS(C)(=O)=O (dimethyl sulfone), C···S:

distance (Å)	interaction energy (kJ/mol)
3.50	-10.3
3.70	-18.2
3.90	-20.0
4.10	-18.9
4.30	-16.8
4.60	-13.1
4.90	-10.0
5.40	-6.3
5.90	-4.1
6.90	-1.9
7.90	-1.0
9.90	-0.4